Heats of reaction (computed, isolated molecules, 298.15 K, ±4 kJ/mol)

| reaction | heat of reaction (kJ/mol) |
| --- | --- |
| C#CC1C=CC(c2ccc([N+](=O)[O-])c(Cl)c2)C=C1 + Cl (hydrogen chloride) → C#CC1C=CC(c2ccc([N+](=O)[O-])cc2)C=C1 + ClCl (chlorine) | 93 |
| C#CC1C=CC(c2ccc([N+](=O)[O-])cc2Cl)C=C1 + Cl (hydrogen chloride) → C#CC1C=CC(c2ccc([N+](=O)[O-])cc2)C=C1 + ClCl (chlorine) | 116 |
| C#CC1C=CC(c2ccc([N+](=O)[O-])cc2)CC1 → C#CC1C=CC(c2ccc([N+](=O)[O-])cc2)C=C1 + [H][H] (hydrogen) | 118 |
| C#CC1C=CC(c2ccc([N+](=O)[O-])cc2[N+](=O)[O-])C=C1 + O (water) → C#CC1C=CC(c2ccc([N+](=O)[O-])cc2)C=C1 + O[N+](=O)[O-] (nitric acid) | 105 |
| C#CC1C=CC(c2ccc([N+](=O)[O-])cc2)C(Cl)C1 → C#CC1C=CC(c2ccc([N+](=O)[O-])cc2)C=C1 + Cl (hydrogen chloride) | 61 |
| C#CC1C=CC(c2ccc([N+](=O)[O-])cc2)CC1O → C#CC1C=CC(c2ccc([N+](=O)[O-])cc2)C=C1 + O (water) | 46 |
| C#CC1C=CC(c2ccc([N+](=O)[O-])cc2)C(Br)C1Br → C#CC1C=CC(c2ccc([N+](=O)[O-])cc2)C=C1 + BrBr (bromine) | 115 |
| C#CC1(Cl)C=CC(c2ccc([N+](=O)[O-])cc2)C=C1 + Cl (hydrogen chloride) → C#CC1C=CC(c2ccc([N+](=O)[O-])cc2)C=C1 + ClCl (chlorine) | 119 |